# Calculated reaction enthalpies from bond strengths (isolated molecules, 298.15 K, bond dissociation enthalpies in kcal/mol, ±0.5 kcal/mol)

CC(=O)OCC=CS + O → CC(=O)OCC=CO + S
Broken: C-S in CC(=O)OCC=CS 87.6, O-H in O 118.6
Formed: C-O in CC(=O)OCC=CO 114.6, S-H in S 90.9
ΔH = 206.2 - 205.5 = 0.7 kcal/mol

CC(=O)OCC=CS(C)(=O)=O + CCl → C + CS(=O)(=O)C=CCOC(=O)CCl
Broken: H-C in CC(=O)OCC=CS(C)(=O)=O 99.2, C-Cl in CCl 83.6
Formed: H-C in C 104.7, C-Cl in CS(=O)(=O)C=CCOC(=O)CCl 76.4
ΔH = 182.8 - 181.1 = 1.7 kcal/mol